**Bonds broken and formed, calculated (gas phase, 298.15 K, bond dissociation enthalpies in kJ/mol, ±1.9 kJ/mol)**

N#CC(O)CCC(=O)O + Br (hydrogen bromide) -> O=C(O)Br + CCC(O)C#N
Broken: C-C in N#CC(O)CCC(=O)O 395.5, Br-H in Br (hydrogen bromide) 364.7
Formed: C-Br in O=C(O)Br 287.7, C-H in CCC(O)C#N 424.4
ΔH = 760.2 - 712.1 = 48.1 kJ/mol

N#CC(O)CCO + N (ammonia) -> N#CC(N)CCO + O (water)
Broken: C-O in N#CC(O)CCO 364.7, N-H in N (ammonia) 448.6
Formed: C-N in N#CC(N)CCO 331.9, O-H in O (water) 496.4
ΔH = 813.3 - 828.3 = -15.0 kJ/mol

N#CC(O)CCl + C (methane) -> CC(O)CCl + C#N (hydrogen cyanide)
Broken: C-C in N#CC(O)CCl 460.6, C-H in C (methane) 438.0
Formed: C-C in CC(O)CCl 362.9, C-H in C#N (hydrogen cyanide) 528.3
ΔH = 898.6 - 891.2 = 7.4 kJ/mol

C#CCC(N)(O)CC + N (ammonia) -> CCC(N)(N)O + C#CC (propyne)
Broken: C-C in C#CCC(N)(O)CC 320.4, N-H in N (ammonia) 448.6
Formed: C-N in CCC(N)(N)O 375.7, C-H in C#CC (propyne) 382.9
ΔH = 769.0 - 758.6 = 10.4 kJ/mol

C#CCC(N)(O)CCl + [H][H] (hydrogen) -> CC(N)(O)CCl + C#C (acetylene)
Broken: C-C in C#CCC(N)(O)CCl 524.9, H-H in [H][H] (hydrogen) 435.4
Formed: C-H in CC(N)(O)CCl 432.0, C-H in C#C (acetylene) 557.2
ΔH = 960.3 - 989.2 = -28.9 kJ/mol